Computed forces (kcal/mol/Å, ±0.2) and positions (Å), a distorted molecule. Atoms in the order of the SMILES, hydrogens last

**CC(C)CC(N)=C=O**

Energy above the relaxed shape: 3.9 kcal/mol

19
forces, positions
C -30.7 6.9 -16.3 -1.318 -1.355 -0.304
C -5.7 8.2 32.2 -0.450 -0.353 -1.058
C -23.7 -31.1 1.7 -1.047 1.056 -0.958
C 7.4 -23.0 27.7 0.973 -0.391 -0.527
C -2.2 -9.3 -16.8 1.179 0.166 0.888
N 1.0 0.6 2.8 1.417 1.572 1.029
C 0.8 -18.0 17.5 1.177 -0.618 1.949
O -0.9 17.0 -20.6 1.213 -1.330 2.890
H 28.4 -4.5 15.9 -2.379 -1.306 -0.718
H -3.7 4.7 0.6 -1.335 -1.132 0.762
H 1.6 -4.9 -5.8 -0.955 -2.373 -0.385
H -0.7 -7.5 -21.6 -0.398 -0.621 -2.087
H 8.4 4.9 6.1 -2.040 1.041 -1.439
H 15.4 22.1 -12.6 -0.425 1.752 -1.447
H -1.6 1.3 1.0 -1.166 1.342 0.085
H 11.8 2.5 -7.8 1.602 0.212 -1.155
H -3.1 20.0 -6.6 1.323 -1.457 -0.515
H -5.7 9.1 2.0 0.607 2.015 1.420
H 3.1 0.8 0.5 2.194 1.760 1.643